Electron affinities of radicals (calculated, isolated molecules, 298.15 K, machine-learned potential, ±2 kJ/mol)

radical	anion	electron affinity (kJ/mol)
CC(C)C1=N[N]C(N(C)C)=C1	CC(C)c1cc(N(C)C)[n-]n1	199.4
CC(C)c1cc([NH])[nH]n1	CC(C)c1cc([NH-])[nH]n1	154.9
CC(C)C1=N[N]C(N)=C1	CC(C)c1cc(N)[n-]n1	210.3
CC(C)C1=N[N]C([N+](=O)[O-])=C1	CC(C)c1cc([N+](=O)[O-])[n-]n1	376.5